Tautomeric equilibria (computed, isolated molecules, 298.15 K, ±0.009 to 0.04 eV):

tautomer A	tautomer B	ΔH (A to B) (eV)	ΔG (A to B) (eV)	B at equilibrium (%)
C=C(S)Br	CC(=S)Br	-0.271	-0.270	>99
C=C(O)Nc1cnccc1Br	CC(=O)Nc1cnccc1Br	-1.037	-1.063	>99
CC(O)=Nc1cnccc1Br	CC(=O)Nc1cnccc1Br	-0.412	-0.431	>99
N#CCC=CC=C(O)OO	N#CCC=CCC(=O)OO	-0.912	-0.881	>99
CP(C)C1CC(O)=N1	CP(C)C1CC(=O)N1	-0.609	-0.636	>99
CP(C)C1C=C(O)N1	CP(C)C1CC(=O)N1	-1.299	-1.323	>99
CSc1c(C(=O)N=c2nc(F)c(F)c[nH]2)ccc2ncccc12	CSc1c(C(=O)Nc2ncc(F)c(F)n2)ccc2ncccc12	-0.494	-0.522	>99
CSc1c(C(=O)N=c2ncc(F)c(F)[nH]2)ccc2ncccc12	CSc1c(C(=O)Nc2ncc(F)c(F)n2)ccc2ncccc12	-0.760	-0.789	>99
CSc1c(C(O)=Nc2ncc(F)c(F)n2)ccc2ncccc12	CSc1c(C(=O)Nc2ncc(F)c(F)n2)ccc2ncccc12	-0.306	-0.336	>99